Computed dissociation curves (gas phase, molecules kept rigid in the shapes that they have in contact, zero with the same shapes far apart, machine-learned potential, ±0.4 kJ/mol)

**N#CCSCBr and N-methylacetamide, CNC(C)=O, Br···C**

distance (Å),energy (kJ/mol)
3.71,-23.1
3.91,-33.9
4.11,-36.5
4.31,-34.9
4.51,-31.5
4.81,-25.4
5.11,-19.7
5.61,-12.3
6.11,-7.3
7.11,-2.1
8.11,-0.3
10.11,0.5

**C=C=COC and ethylene, C=C, C···C**

distance (Å),energy (kJ/mol)
3.31,-4.1
3.51,-9.1
3.71,-10.2
3.91,-9.6
4.11,-8.3
4.41,-6.2
4.71,-4.5
5.21,-2.5
5.71,-1.5
6.71,-0.5
7.71,-0.3
9.71,-0.1